A relaxed molecule: calculated positions (Å); atoms in the order of the SMILES, hydrogens last

N#Cc1ccc([C@H](C#N)CBr)cc1:

N1: at (3.192, 2.259, 3.153)
C2: at (2.505, 1.688, 2.416)
C3: at (1.649, 0.984, 1.505)
C4: at (1.178, -0.288, 1.834)
C5: at (0.345, -0.961, 0.954)
C6: at (-0.023, -0.376, -0.254)
C7: at (-0.985, -1.092, -1.177)
C8: at (-0.564, -0.970, -2.579)
N9: at (-0.267, -0.840, -3.690)
C10: at (-2.414, -0.545, -1.079)
Br11: at (-3.167, -0.880, 0.670)
C12: at (0.459, 0.891, -0.583)
C13: at (1.290, 1.573, 0.291)
H14: at (1.465, -0.738, 2.774)
H15: at (-0.028, -1.942, 1.211)
H16: at (-1.002, -2.155, -0.927)
H17: at (-2.428, 0.531, -1.229)
H18: at (-3.067, -1.030, -1.797)
H19: at (0.195, 1.341, -1.531)
H20: at (1.666, 2.554, 0.040)

Bonds of each atom but hydrogen, with their lengths:
N1: C2 1.158
C2: N1 1.158, C3 1.435
C3: C2 1.435, C4 1.396, C13 1.396
C4: C3 1.396, C5 1.386, H14 1.081
C5: C4 1.386, C6 1.392, H15 1.081
C6: C5 1.392, C7 1.513, C12 1.395
C7: C6 1.513, C8 1.469, C10 1.533, H16 1.092
C8: C7 1.469, N9 1.157
N9: C8 1.157
C10: C7 1.533, Br11 1.933, H17 1.086, H18 1.085
Br11: C10 1.933
C12: C6 1.395, C13 1.385, H19 1.082
C13: C3 1.396, C12 1.385, H20 1.080

Angles: N1–C2–C3 180°, C2–C3–C4 120°, C2–C3–C13 120°, C4–C3–C13 120°, C3–C4–C5 120°, C4–C5–C6 120°, C5–C6–C7 120°, C5–C6–C12 120°, C7–C6–C12 120°, C6–C7–C8 111°, C6–C7–C10 113°, C8–C7–C10 107°, C7–C8–N9 178°, C7–C10–Br11 111°, C6–C12–C13 120°, C3–C13–C12 120°

C7 [C@H]: H16, C8, C10 anticlockwise seen from C6